## Bond dissociation enthalpy by substituent, computed (gas phase, 298.15 K, from a machine-learned potential, ±0.5 kcal/mol)

substituent     molecule                       product                                bond dissociation enthalpy (kcal/mol)
hydroxy         CC(=O)NCOc1cccc(O)c1           CC(=O)NCOc1[c]ccc(O)c1 + [H]           114.4
methylsulfonyl  CC(=O)NCOc1cccc(S(C)(=O)=O)c1  CC(=O)NCOc1[c]ccc(S(C)(=O)=O)c1 + [H]  114.5
hydroxymethyl   CC(=O)NCOc1cccc(CO)c1          CC(=O)NCOc1[c]ccc(CO)c1 + [H]          114.6
methylthio      CSc1cccc(OCNC(C)=O)c1          CSc1cc[c]c(OCNC(C)=O)c1 + [H]          115.2
methoxy         COc1cccc(OCNC(C)=O)c1          COc1cc[c]c(OCNC(C)=O)c1 + [H]          115.5

substituent  molecule             product                     bond dissociation enthalpy (kcal/mol)
hydroxy      COc1cc(O)[nH]n1      COC1=N[N]C(O)=C1 + [H]      89.9
cyclopropyl  COc1cc(C2CC2)[nH]n1  COC1=N[N]C(C2CC2)=C1 + [H]  94.1
methyl       COc1cc(C)[nH]n1      COC1=N[N]C(C)=C1 + [H]      96.2
aminomethyl  COc1cc(CN)[nH]n1     COC1=N[N]C(CN)=C1 + [H]     97.4
formyl       COc1cc(C=O)[nH]n1    COC1=N[N]C(C=O)=C1 + [H]    99.7

substituent    molecule                    product                             bond dissociation enthalpy (kcal/mol)
acetyl         C#CCC(=O)c1cccc(C(C)=O)c1   C#CCC(=O)c1[c]ccc(C(C)=O)c1 + [H]   112.4
hydroxymethyl  C#CCC(=O)c1cccc(CO)c1       C#CCC(=O)c1[c]ccc(CO)c1 + [H]       112.4
ethynyl        C#CCC(=O)c1cccc(C#C)c1      C#CCC(=O)c1[c]ccc(C#C)c1 + [H]      112.7
acetamido      C#CCC(=O)c1cccc(NC(C)=O)c1  C#CCC(=O)c1[c]ccc(NC(C)=O)c1 + [H]  113.0
fluoro         C#CCC(=O)c1cccc(F)c1        C#CCC(=O)c1[c]ccc(F)c1 + [H]        113.2